# Conformers of OCC/N=C/C=C\Oc1ccccc1, calculated (isolated molecules, atoms numbered as in the SMILES, hydrogens last, ±0.1 kcal/mol)

{"conformer": "1", "shape": "H15-O1-C2-C3 -46°; O1-C2-C3-N4 58°; C2-C3-N4-C5 129°; N4-C5-C6-C7 178°; C6-C7-O8-C9 158°; hydrogen bond O1-H···N4 2.30 Å", "relative_energy_kcal_per_mol": 0.00}
{"conformer": "2", "shape": "H15-O1-C2-C3 -45°; O1-C2-C3-N4 58°; C2-C3-N4-C5 131°; N4-C5-C6-C7 -179°; C6-C7-O8-C9 -156°; hydrogen bond O1-H···N4 2.29 Å", "relative_energy_kcal_per_mol": 0.00}
{"conformer": "3", "shape": "H15-O1-C2-C3 45°; O1-C2-C3-N4 -57°; C2-C3-N4-C5 -128°; N4-C5-C6-C7 -177°; C6-C7-O8-C9 -161°; hydrogen bond O1-H···N4 2.28 Å", "relative_energy_kcal_per_mol": 0.03}
{"conformer": "4", "shape": "H15-O1-C2-C3 -60°; O1-C2-C3-N4 63°; C2-C3-N4-C5 -120°; N4-C5-C6-C7 -179°; C6-C7-O8-C9 -153°", "relative_energy_kcal_per_mol": 0.31}